Calculated tautomeric equilibria (isolated molecules, 298.15 K, ±0.5 kcal/mol)

{"tautomer_a": "N=C(O)c1ccc(C=O)cc1", "tautomer_b": "NC(=O)c1ccc(C=O)cc1", "delta_h_a_to_b_kcal_per_mol": -11.4, "delta_g_a_to_b_kcal_per_mol": -11.8, "b_at_equilibrium": ">99"}